# Calculated geometry (isolated molecules, Å, at the energy minimum)

31
C10H17N3O
N -1.732 3.145 1.372
C -2.105 -0.215 0.624
N 0.774 -2.268 1.715
C -0.470 -1.748 1.657
H -3.477 1.150 -0.312
H -2.474 -1.039 0.010
H 1.487 -1.864 1.117
H -1.985 0.309 -2.054
H -0.091 -1.160 -1.040
C -1.627 1.131 -1.431
C -2.054 2.246 0.719
N 1.652 -0.472 -0.190
H 2.353 -0.058 -2.169
C -2.406 1.089 -0.115
C 2.298 0.673 0.440
H 0.194 1.838 -0.570
H -1.825 2.060 -1.964
C -0.138 0.981 -1.161
H -0.279 0.366 1.580
H 3.302 0.381 0.745
H 2.386 1.538 -0.228
O -1.429 -2.264 2.206
C 0.203 -0.313 -0.410
H 0.882 -3.156 2.171
H 0.412 1.011 -2.102
H 1.751 0.978 1.329
H 3.395 -1.066 -1.162
C 2.356 -0.846 -1.406
C -0.614 -0.421 0.895
H 1.906 -1.743 -1.830
H -2.646 -0.264 1.565

Structure: CN(C)[C@@H]1CC[C@H](C#N)C[C@H]1C(N)=O

33
C10H19NO3
H -1.319 1.481 -1.085
H 3.570 -1.130 -0.408
C -0.887 0.271 0.620
H 0.810 -2.034 -1.362
H 0.993 2.236 -1.540
N -2.270 0.324 1.106
H -3.546 1.521 2.231
C 0.769 -1.136 -0.740
H -1.848 -0.814 2.860
O 2.418 -0.622 -3.426
C -2.556 -0.777 2.016
H -1.379 -1.062 -0.967
C 1.803 -1.343 0.368
H -0.811 -1.892 0.473
H -1.833 1.768 2.615
H -2.530 -1.731 1.499
H 0.320 0.037 -2.465
H 1.407 -2.084 1.064
H 1.972 -0.425 0.934
H -2.530 2.415 1.114
C 0.829 1.387 -0.875
H 3.340 -0.658 -3.713
C -0.643 -1.022 -0.160
H -0.199 0.305 1.487
H -3.558 -0.649 2.420
H -0.665 2.397 0.265
C -2.549 1.574 1.800
O 3.415 0.484 -1.760
C -0.574 1.462 -0.284
O 3.031 -1.866 -0.108
C 2.409 0.027 -2.250
H 1.579 1.469 -0.087
C 1.035 0.087 -1.642

Structure: CN(C)[C@@H]1CC[C@@H](C(=O)O)[C@@H](CO)C1